Computed isomers (gas phase, 298.15 K)

C10H16O (±0.2 kcal/mol)

isomer: ΔH relative to the lowest isomer listed (kcal/mol)
C#C[C@H]1CO[C@H](C(C)(C)C)C1: 0.0
C#C[C@H]1CO[C@@H](C(C)(C)C)C1: 0.0

C7H7BrO2 (±0.5 kcal/mol)

OCOc1cccc(Br)c1: 0.0
Oc1cccc(OCBr)c1: 0.3
CC#C[C@H]1COC(=O)[C@@H]1Br: 25.1
CC#CC(=O)CCC(=O)Br: 26.7
Oc1oc(C2CC2)cc1Br: 30.6
C#CCCC(=O)C(=O)CBr: 41.2

C8H11NO2 (±0.5 kcal/mol)

CN(C)c1ccc([C@H]2CO2)o1: 0.0
CC#C[C@](O)(C#N)CCOC: 7.7